**Torsional energies (calculated, gas phase, the rest relaxed at each angle, atoms numbered as in the SMILES, hydrogens last, ±0.1 kcal/mol)**

CP(C)/C=C/C[SiH3]

{"c4_c5_c6_si7_angle_degrees": -150, "relative_energy_kcal_per_mol": 1.9}
{"c4_c5_c6_si7_angle_degrees": -120, "relative_energy_kcal_per_mol": 0.3}
{"c4_c5_c6_si7_angle_degrees": -90, "relative_energy_kcal_per_mol": 0.2}
{"c4_c5_c6_si7_angle_degrees": -60, "relative_energy_kcal_per_mol": 1.3}
{"c4_c5_c6_si7_angle_degrees": -30, "relative_energy_kcal_per_mol": 1.8}
{"c4_c5_c6_si7_angle_degrees": 0, "relative_energy_kcal_per_mol": 1.5}
{"c4_c5_c6_si7_angle_degrees": 30, "relative_energy_kcal_per_mol": 1.8}
{"c4_c5_c6_si7_angle_degrees": 60, "relative_energy_kcal_per_mol": 1.3}
{"c4_c5_c6_si7_angle_degrees": 90, "relative_energy_kcal_per_mol": 0.2}
{"c4_c5_c6_si7_angle_degrees": 120, "relative_energy_kcal_per_mol": 0.3}
{"c4_c5_c6_si7_angle_degrees": 150, "relative_energy_kcal_per_mol": 1.9}
{"c4_c5_c6_si7_angle_degrees": 180, "relative_energy_kcal_per_mol": 3.5}

C=C(C)CP

{"c1_c2_c4_p5_angle_degrees": -150, "relative_energy_kcal_per_mol": 2.0}
{"c1_c2_c4_p5_angle_degrees": -120, "relative_energy_kcal_per_mol": 0.3}
{"c1_c2_c4_p5_angle_degrees": -90, "relative_energy_kcal_per_mol": 0.3}
{"c1_c2_c4_p5_angle_degrees": -60, "relative_energy_kcal_per_mol": 1.6}
{"c1_c2_c4_p5_angle_degrees": -30, "relative_energy_kcal_per_mol": 1.4}
{"c1_c2_c4_p5_angle_degrees": 0, "relative_energy_kcal_per_mol": 1.0}
{"c1_c2_c4_p5_angle_degrees": 30, "relative_energy_kcal_per_mol": 1.4}
{"c1_c2_c4_p5_angle_degrees": 60, "relative_energy_kcal_per_mol": 1.6}
{"c1_c2_c4_p5_angle_degrees": 90, "relative_energy_kcal_per_mol": 0.3}
{"c1_c2_c4_p5_angle_degrees": 120, "relative_energy_kcal_per_mol": 0.3}
{"c1_c2_c4_p5_angle_degrees": 150, "relative_energy_kcal_per_mol": 2.0}
{"c1_c2_c4_p5_angle_degrees": 180, "relative_energy_kcal_per_mol": 4.2}

C=C(C)CCF

{"c2_c4_c5_f6_angle_degrees": -150, "relative_energy_kcal_per_mol": 1.0}
{"c2_c4_c5_f6_angle_degrees": -120, "relative_energy_kcal_per_mol": 2.4}
{"c2_c4_c5_f6_angle_degrees": -90, "relative_energy_kcal_per_mol": 0.7}
{"c2_c4_c5_f6_angle_degrees": -60, "relative_energy_kcal_per_mol": 0.0}
{"c2_c4_c5_f6_angle_degrees": -30, "relative_energy_kcal_per_mol": 2.1}
{"c2_c4_c5_f6_angle_degrees": 0, "relative_energy_kcal_per_mol": 4.6}
{"c2_c4_c5_f6_angle_degrees": 30, "relative_energy_kcal_per_mol": 2.1}
{"c2_c4_c5_f6_angle_degrees": 60, "relative_energy_kcal_per_mol": 0.0}
{"c2_c4_c5_f6_angle_degrees": 90, "relative_energy_kcal_per_mol": 0.7}
{"c2_c4_c5_f6_angle_degrees": 120, "relative_energy_kcal_per_mol": 2.4}
{"c2_c4_c5_f6_angle_degrees": 150, "relative_energy_kcal_per_mol": 1.0}
{"c2_c4_c5_f6_angle_degrees": 180, "relative_energy_kcal_per_mol": 0.0}